Calculated tautomeric equilibria (gas phase, 298.15 K, ±1.4 kJ/mol):

| tautomer A | tautomer B | ΔH (A to B) (kJ/mol) | ΔG (A to B) (kJ/mol) | B at equilibrium (%) |
| --- | --- | --- | --- | --- |
| CC(Br)N=O | CC(Br)=NO | -75 | -73 | >99 |
| CC(C#N)N=O | CC(C#N)=NO | -75 | -74 | >99 |
| CC(C)C(CO)N=O | CC(C)C(CO)=NO | -70 | -68 | >99 |
| CC(C)CC(CF)N=O | CC(C)CC(CF)=NO | -70 | -69 | >99 |